Computed geometry (gas phase, Å, at the energy minimum)

27
C12H10FN3O
H -1.7087 -3.7975 0.5190
C 0.8780 -0.4734 -0.2622
C 2.2116 2.9685 -1.0835
N 0.4404 -3.1807 -0.1452
C 1.0376 0.9948 -0.3116
F 1.4450 5.0782 -0.4079
N -0.3251 -0.9325 0.1103
H 2.9000 -1.0079 -0.8378
H -0.6613 1.3555 0.9369
H -2.4013 -0.3086 1.6528
H 2.9977 3.4419 -1.6520
C 1.9137 -1.3507 -0.5714
H 2.3877 -3.4436 -0.7274
C 1.6299 -2.7058 -0.4975
C 0.2744 3.1943 0.3547
C -2.9174 -2.2269 0.8687
H 2.7563 0.9781 -1.6103
N -1.6958 -2.7891 0.5190
C 2.0681 1.5884 -1.0438
O -3.8293 -2.9803 1.1374
C -3.0676 -0.7353 0.9060
H -4.1017 -0.5244 1.1562
C -0.4797 -2.2505 0.1482
H -0.4064 3.8402 0.8886
C 0.1410 1.8139 0.3790
C 1.3112 3.7453 -0.3775
H -2.7984 -0.2919 -0.0490

Structure: CC(=O)Nc1nccc(-c2ccc(F)cc2)n1